# Effects of one substituent (calculated, isolated molecules, 298.15 K, from a machine-learned potential, ±2 kJ/mol)

## Addition of hydrogen cyanide to the carbonyl group with C#N

substituent: molecule; product; reaction enthalpy (kJ/mol)
- acetamido: CC(=O)NCC(=O)CO; CC(=O)NCC(O)(C#N)CO; -66
- carboxy: O=C(O)CC(=O)CO; N#CC(O)(CO)CC(=O)O; -56
- methoxycarbonyl: COC(=O)CC(=O)CO; COC(=O)CC(O)(C#N)CO; -56
- bromo: O=C(CO)CBr; N#CC(O)(CO)CBr; -53
- hydroxymethyl: O=C(CO)CCO; N#CC(O)(CO)CCO; -49
- methylsulfinyl: CS(=O)CC(=O)CO; CS(=O)CC(O)(C#N)CO; -47
- carboxymethyl: O=C(O)CCC(=O)CO; N#CC(O)(CO)CCC(=O)O; -46
- methylthio: CSCC(=O)CO; CSCC(O)(C#N)CO; -43

## Bond dissociation enthalpy

substituent: molecule; product; bond dissociation enthalpy (kJ/mol)
- phenyl: O=[N+]([O-])CNCc1ccccc1; [NH]C[N+](=O)[O-] + [CH2]c1ccccc1; 310
- cyano: N#CCNC[N+](=O)[O-]; [CH2]C#N + [NH]C[N+](=O)[O-]; 315
- acetyl: CC(=O)CNC[N+](=O)[O-]; [CH2]C(C)=O + [NH]C[N+](=O)[O-]; 337
- carboxy: O=C(O)CNC[N+](=O)[O-]; [CH2]C(=O)O + [NH]C[N+](=O)[O-]; 339
- dimethylamino: CN(C)CNC[N+](=O)[O-]; [CH2]N(C)C + [NH]C[N+](=O)[O-]; 339
- methyl: CCNC[N+](=O)[O-]; [CH2]C + [NH]C[N+](=O)[O-]; 360
- ethyl: CCCNC[N+](=O)[O-]; [CH2]CC + [NH]C[N+](=O)[O-]; 361
- acetoxy: CC(=O)OCNC[N+](=O)[O-]; [CH2]OC(C)=O + [NH]C[N+](=O)[O-]; 369

substituent: molecule; product; bond dissociation enthalpy (kJ/mol)
- hydroxymethyl: OCCCCCCCO; OCC[CH]CCCCO + [H]; 409
- mercapto: OCCCCCCS; OCCCC[CH]CS + [H]; 410
- amino: NCCCCCCO; NC[CH]CCCCO + [H]; 411
- ethyl: CCCCCCCCO; CCC[CH]CCCCO + [H]; 413
- benzyl: OCCCCCCCc1ccccc1; OCCCC[CH]CCc1ccccc1 + [H]; 414
- fluoro: OCCCCCCF; OCCCC[CH]CF + [H]; 414
- methoxycarbonyl: COC(=O)CCCCCCO; COC(=O)C[CH]CCCCO + [H]; 418
- trifluoromethyl: OCCCCCCC(F)(F)F; OCCCC[CH]CC(F)(F)F + [H]; 418